Bond lengths and angles, calculated (isolated molecules, atoms numbered as in the SMILES, hydrogens last):

OCC[C@H]1CC[C@H]2C[C@@H](S)N[C@]23OCC[C@@H]13

| bond | length (Å) |
| --- | --- |
| O1-C2 | 1.423 |
| C2-C3 | 1.519 |
| C3-C4 | 1.527 |
| C4-C5 | 1.546 |
| C5-C6 | 1.530 |
| C6-C7 | 1.538 |
| C7-C8 | 1.540 |
| C8-C9 | 1.525 |
| C9-S10 | 1.805 |
| C9-N11 | 1.457 |
| N11-C12 | 1.453 |
| C12-O13 | 1.432 |
| O13-C14 | 1.439 |
| C14-C15 | 1.535 |
| C15-C16 | 1.522 |
| C16-C4 | 1.532 |
| C12-C7 | 1.537 |
| C16-C12 | 1.518 |

| angle | value (degrees) |
| --- | --- |
| O1-C2-C3 | 113.0 |
| C2-C3-C4 | 113.1 |
| C3-C4-C5 | 111.7 |
| C3-C4-C16 | 114.5 |
| C5-C4-C16 | 108.8 |
| C4-C5-C6 | 112.5 |
| C5-C6-C7 | 111.7 |
| C6-C7-C8 | 112.6 |
| C6-C7-C12 | 109.7 |
| C8-C7-C12 | 104.8 |
| C7-C8-C9 | 104.3 |
| C8-C9-S10 | 116.1 |
| C8-C9-N11 | 101.7 |
| S10-C9-N11 | 112.7 |

OCC[C@H]1CC[C@H]2C[C@@H](S)N[C@@]23OCC[C@@H]13

| bond | length (Å) |
| --- | --- |
| O1-C2 | 1.421 |
| C2-C3 | 1.519 |
| C3-C4 | 1.526 |
| C4-C5 | 1.533 |
| C5-C6 | 1.547 |
| C6-C7 | 1.519 |
| C7-C8 | 1.527 |
| C8-C9 | 1.548 |
| C9-S10 | 1.827 |
| C9-N11 | 1.464 |
| N11-C12 | 1.440 |
| C12-O13 | 1.445 |
| O13-C14 | 1.419 |
| C14-C15 | 1.525 |
| C15-C16 | 1.543 |
| C16-C4 | 1.542 |
| C12-C7 | 1.515 |
| C16-C12 | 1.539 |

| angle | value (degrees) |
| --- | --- |
| O1-C2-C3 | 112.9 |
| C2-C3-C4 | 114.3 |
| C3-C4-C5 | 110.8 |
| C3-C4-C16 | 113.1 |
| C5-C4-C16 | 110.9 |
| C4-C5-C6 | 113.3 |
| C5-C6-C7 | 110.4 |
| C6-C7-C8 | 119.3 |
| C6-C7-C12 | 111.7 |
| C8-C7-C12 | 101.4 |
| C7-C8-C9 | 103.6 |
| C8-C9-S10 | 113.5 |
| C8-C9-N11 | 104.6 |
| S10-C9-N11 | 114.5 |

OCC[C@H]1CC[C@H]2CC[C@@H]2C[C@@H]1Oc1ccc2cnncc2c1

| bond | length (Å) |
| --- | --- |
| O1-C2 | 1.421 |
| C2-C3 | 1.519 |
| C3-C4 | 1.532 |
| C4-C5 | 1.544 |
| C5-C6 | 1.532 |
| C6-C7 | 1.515 |
| C7-C8 | 1.543 |
| C8-C9 | 1.547 |
| C9-C10 | 1.545 |
| C10-C11 | 1.510 |
| C11-C12 | 1.527 |
| C12-O13 | 1.438 |
| O13-C14 | 1.350 |
| C14:C15 | 1.421 |
| C15:C16 | 1.367 |
| C16:C17 | 1.414 |
| C17:C18 | 1.416 |
| C18:N19 | 1.310 |
| N19:N20 | 1.366 |
| N20:C21 | 1.309 |
| C21:C22 | 1.420 |
| C22:C23 | 1.411 |
| C12-C4 | 1.537 |
| C23:C14 | 1.379 |
| C10-C7 | 1.539 |
| C22:C17 | 1.400 |

| angle | value (degrees) |
| --- | --- |
| O1-C2-C3 | 112.3 |
| C2-C3-C4 | 112.6 |
| C3-C4-C5 | 109.3 |
| C3-C4-C12 | 111.0 |
| C5-C4-C12 | 110.5 |
| C4-C5-C6 | 116.5 |
| C5-C6-C7 | 111.4 |
| C6-C7-C8 | 123.2 |
| C6-C7-C10 | 117.5 |
| C8-C7-C10 | 88.2 |
| C7-C8-C9 | 87.6 |
| C8-C9-C10 | 87.8 |
| C9-C10-C11 | 120.6 |
| C9-C10-C7 | 87.8 |

OCC[C@H]1CC[C@H]2CC[C@H]3CCCO[C@]23C1

| bond | length (Å) |
| --- | --- |
| O1-C2 | 1.421 |
| C2-C3 | 1.520 |
| C3-C4 | 1.526 |
| C4-C5 | 1.526 |
| C5-C6 | 1.525 |
| C6-C7 | 1.523 |
| C7-C8 | 1.547 |
| C8-C9 | 1.557 |
| C9-C10 | 1.527 |
| C10-C11 | 1.515 |
| C11-C12 | 1.534 |
| C12-C13 | 1.527 |
| C13-O14 | 1.426 |
| O14-C15 | 1.423 |
| C15-C16 | 1.535 |
| C16-C4 | 1.525 |
| C15-C7 | 1.526 |
| C15-C10 | 1.527 |

| angle | value (degrees) |
| --- | --- |
| O1-C2-C3 | 113.1 |
| C2-C3-C4 | 115.0 |
| C3-C4-C5 | 110.6 |
| C3-C4-C16 | 112.3 |
| C5-C4-C16 | 109.2 |
| C4-C5-C6 | 111.2 |
| C5-C6-C7 | 112.8 |
| C6-C7-C8 | 116.1 |
| C6-C7-C15 | 114.3 |
| C8-C7-C15 | 102.5 |
| C7-C8-C9 | 106.4 |
| C8-C9-C10 | 103.7 |
| C9-C10-C11 | 122.3 |
| C9-C10-C15 | 103.3 |

OCC[C@H]1CC[C@H]2CC[C@@H]3CCCO[C@]32C1

| bond | length (Å) |
| --- | --- |
| O1-C2 | 1.418 |
| C2-C3 | 1.525 |
| C3-C4 | 1.536 |
| C4-C5 | 1.548 |
| C5-C6 | 1.549 |
| C6-C7 | 1.512 |
| C7-C8 | 1.526 |
| C8-C9 | 1.543 |
| C9-C10 | 1.525 |
| C10-C11 | 1.513 |
| C11-C12 | 1.553 |
| C12-C13 | 1.532 |
| C13-O14 | 1.442 |
| O14-C15 | 1.452 |
| C15-C16 | 1.525 |
| C16-C4 | 1.568 |
| C15-C7 | 1.543 |
| C15-C10 | 1.530 |

| angle | value (degrees) |
| --- | --- |
| O1-C2-C3 | 114.2 |
| C2-C3-C4 | 115.1 |
| C3-C4-C5 | 111.0 |
| C3-C4-C16 | 110.7 |
| C5-C4-C16 | 115.1 |
| C4-C5-C6 | 114.6 |
| C5-C6-C7 | 107.7 |
| C6-C7-C8 | 125.2 |
| C6-C7-C15 | 111.5 |
| C8-C7-C15 | 106.4 |
| C7-C8-C9 | 100.4 |
| C8-C9-C10 | 99.6 |
| C9-C10-C11 | 127.1 |
| C9-C10-C15 | 105.9 |

OCC[C@H]1CC[C@H]2CC[C@@H]3CCCO[C@@]32C1

| bond | length (Å) |
| --- | --- |
| O1-C2 | 1.421 |
| C2-C3 | 1.519 |
| C3-C4 | 1.525 |
| C4-C5 | 1.543 |
| C5-C6 | 1.531 |
| C6-C7 | 1.521 |
| C7-C8 | 1.542 |
| C8-C9 | 1.528 |
| C9-C10 | 1.528 |
| C10-C11 | 1.524 |
| C11-C12 | 1.524 |
| C12-C13 | 1.517 |
| C13-O14 | 1.419 |
| O14-C15 | 1.439 |
| C15-C16 | 1.527 |
| C16-C4 | 1.526 |
| C15-C7 | 1.548 |
| C15-C10 | 1.536 |

| angle | value (degrees) |
| --- | --- |
| O1-C2-C3 | 112.8 |
| C2-C3-C4 | 114.0 |
| C3-C4-C5 | 112.2 |
| C3-C4-C16 | 111.6 |
| C5-C4-C16 | 110.0 |
| C4-C5-C6 | 112.4 |
| C5-C6-C7 | 112.1 |
| C6-C7-C8 | 113.0 |
| C6-C7-C15 | 111.5 |
| C8-C7-C15 | 105.9 |
| C7-C8-C9 | 105.4 |
| C8-C9-C10 | 102.7 |
| C9-C10-C11 | 116.2 |
| C9-C10-C15 | 102.8 |